Proton affinities of COS(=O)(=O)OCBr, calculated (gas phase, 298.15 K, ±0.02 eV)

ion formed,atom,proton affinity (eV)
COS(=O)(=[OH+])OCBr,O,7.842
C[OH+]S(=O)(=O)OCBr,O,7.354
COS(=O)(=O)[OH+]CBr,O,7.131